Enthalpies of homolysis of CC(=O)Nc1conn1 (calculated, isolated molecules, 298.15 K, some bonds left out, ±0.5 kcal/mol):

bond  radicals formed                           enthalpy of homolysis (kcal/mol)
C-N   CC([NH])=O + [c]1conn1                    119.7
C-H   [CH2]C(=O)Nc1conn1 + hydrogen atom ([H])  98.0
C-C   methyl radical ([CH3]) + O=[C]Nc1conn1    91.2
C-N   acetyl radical (C[C]=O) + [NH]c1conn1     83.2